Calculated positions (Å) and forces (eV/Å, ±0.009), a distorted molecule. Atoms in the order of the SMILES, hydrogens last

**CC(=O)OC[C@@H](C(=O)O)c1ccc(F)cc1**

Energy above the relaxed shape: 1.287 eV

atom  x (Å)   y (Å)   z (Å)   Fx (eV/Å)  Fy (eV/Å)  Fz (eV/Å)
C1    2.029   0.176   4.000   0.007      -1.251     0.512
C2    0.967   0.212   2.954   0.087      2.003      2.192
O3    0.129   1.081   2.995   -0.661     -0.154     -0.852
O4    1.070   -0.740  2.084   0.285      -1.632     -0.665
C5    0.074   -0.792  1.085   1.986      -3.251     -2.282
C6    0.442   0.135   0.001   0.323      -2.608     -3.093
C7    1.777   -0.283  -0.677  -1.979     -1.146     0.334
O8    2.080   -1.431  -0.929  0.212      0.892      0.323
O9    2.423   0.792   -1.069  3.153      -0.383     -1.067
C10   -0.646  0.129   -1.079  -0.364     -0.681     -0.254
C11   -1.507  1.216   -1.162  -0.741     0.267      -0.808
C12   -2.588  1.203   -2.094  1.419      2.724      2.531
C13   -2.662  0.124   -2.874  -5.096     1.061      -3.731
F14   -3.751  0.172   -3.844  1.756      -0.136     1.525
C15   -1.946  -0.982  -2.890  3.121      -1.445     2.149
C16   -0.896  -0.988  -1.921  -0.059     0.037      -0.350
H17   2.011   -0.842  4.470   0.228      0.999      -0.263
H18   2.987   0.332   3.536   0.497      -0.106     -0.128
H19   1.853   0.966   4.723   -0.082     -0.187     -0.010
H20   -0.851  -0.545  1.442   -2.343     0.374      1.164
H21   0.105   -1.874  0.595   -0.162     2.082      1.501
H22   0.544   1.075   0.353   0.303      3.162      1.141
H23   3.302   0.440   -1.471  -2.036     0.947      0.720
H24   -1.311  2.099   -0.557  -0.230     -0.192     -0.024
H25   -3.247  2.099   -2.147  0.486      -1.167     -0.252
H26   -2.159  -1.805  -3.530  -0.017     -0.321     -0.321
H27   -0.240  -1.852  -1.859  -0.092     0.111      0.009